## Torsional profiles (computed, gas phase, the rest relaxed at each angle, atoms numbered as in the SMILES, hydrogens last, ±0.004 eV)

### N#Cc1ccc(CS)cc1

C5-C6-C7-S8 angle (degrees)  energy (eV)
0                            0.048
15                           0.038
30                           0.026
45                           0.012
60                           0.002
75                           0.000
90                           0.008
105                          0.000
120                          0.002
135                          0.011
150                          0.024
165                          0.037
180                          0.048
195                          0.037
210                          0.024
225                          0.011
240                          0.002
255                          0.000
270                          0.008
285                          0.000
300                          0.002
315                          0.012
330                          0.026
345                          0.038

### C1CC([C@@H]2CS2)C1

C2-C3-C4-C5 angle (degrees)  energy (eV)
0                            0.111
15                           0.036
30                           0.000
45                           0.011
60                           0.054
75                           0.105
90                           0.145
105                          0.149
120                          0.110
135                          0.054
150                          0.014
165                          0.006
180                          0.031
195                          0.080
210                          0.134
225                          0.157
240                          0.138
255                          0.098
270                          0.056
285                          0.031
300                          0.040
315                          0.095
330                          0.168
345                          0.177

### C=C(C)c1cccc(C)c1

C1-C2-C4-C5 angle (degrees)  energy (eV)
0                            0.014
15                           0.006
30                           0.000
45                           0.012
60                           0.039
75                           0.070
90                           0.086
105                          0.071
120                          0.038
135                          0.011
150                          0.000
165                          0.006
180                          0.014
195                          0.006
210                          0.000
225                          0.011
240                          0.038
255                          0.071
270                          0.086
285                          0.070
300                          0.039
315                          0.012
330                          0.000
345                          0.006

### C=C=COC

C2-C3-O4-C5 angle (degrees)  energy (eV)
0                            0.000
15                           0.019
30                           0.070
45                           0.136
60                           0.194
75                           0.223
90                           0.221
105                          0.199
120                          0.173
135                          0.154
150                          0.146
165                          0.148
180                          0.150
195                          0.148
210                          0.146
225                          0.154
240                          0.173
255                          0.199
270                          0.221
285                          0.223
300                          0.194
315                          0.136
330                          0.070
345                          0.019

### C#C[C@@H]1C=CCC[C@@H]1c1ccc(N)cc1

C7-C8-C9-C10 angle (degrees)  energy (eV)
0                             0.042
15                            0.083
30                            0.105
45                            0.095
60                            0.090
75                            0.103
90                            0.103
105                           0.071
120                           0.032
135                           0.008
150                           0.002
165                           0.012
180                           0.044
195                           0.090
210                           0.106
225                           0.094
240                           0.092
255                           0.104
270                           0.105
285                           0.078
300                           0.035
315                           0.006
330                           0.000
345                           0.012